Conformers, computed (gas phase, atoms numbered as in the SMILES, hydrogens last, machine-learned potential, ±0.004 eV):

COc1c(S(N)(=O)=O)sc2c(C)cccc12:

conformer: shape | relative energy (eV)
- 1: C1-O2-C3-C4 -100°; C3-C4-S5-N6 -57°; C4-S5-N6-H20 -68° | 0.000
- 2: C1-O2-C3-C4 -99°; C3-C4-S5-N6 -69°; C4-S5-N6-H20 109° | 0.077
- 3: C1-O2-C3-C4 9°; C3-C4-S5-N6 175°; C4-S5-N6-H20 -111° | 0.102

COc1c(S)ccc(O)c1NC(C)=O:

- 1: C1-O2-C3-C4 -89°; C3-C4-S5-H18 -28°; C7-C8-O9-H21 151°; C8-C10-N11-C12 39°; C10-N11-C12-C13 173°; hydrogen bond O9-H···O14 1.66 Å | 0.000
- 2: C1-O2-C3-C4 -89°; C3-C4-S5-H18 -27°; C7-C8-O9-H21 152°; C8-C10-N11-C12 38°; C10-N11-C12-C13 174°; hydrogen bond O9-H···O14 1.66 Å | 0.000
- 3: C1-O2-C3-C4 91°; C3-C4-S5-H18 -166°; C7-C8-O9-H21 -152°; C8-C10-N11-C12 -38°; C10-N11-C12-C13 -175°; hydrogen bond O9-H···O14 1.66 Å | 0.027